**Conformers of O=C(O)[C@@]1(S(=O)(=O)c2cccc(Br)c2)C[C@@H]2CC[C@@]2(F)C1 (computed, gas phase, atoms numbered as in the SMILES, hydrogens last, ±0.4 kJ/mol)**

conformer: shape, ΔE (kJ/mol)
1: O1-C2-O3-H22 -176°; O1-C2-C4-S5 142°; C2-C4-S5-O6 -67°; C4-S5-C8-C9 92°; hydrogen bond O3-H···O7 1.80 Å, 0.00
2: O1-C2-O3-H22 -173°; O1-C2-C4-S5 138°; C2-C4-S5-O6 -180°; C4-S5-C8-C9 78°; hydrogen bond O3-H···O7 1.77 Å, 0.47
3: O1-C2-O3-H22 -173°; O1-C2-C4-S5 138°; C2-C4-S5-O6 51°; C4-S5-C8-C9 -99°; hydrogen bond O3-H···O6 1.78 Å, 1.46
4: O1-C2-O3-H22 171°; O1-C2-C4-S5 -135°; C2-C4-S5-O6 -50°; C4-S5-C8-C9 98°; hydrogen bond O3-H···O6 1.79 Å, 1.79
5: O1-C2-O3-H22 4°; O1-C2-C4-S5 -83°; C2-C4-S5-O6 -41°; C4-S5-C8-C9 -88°, 9.69